Bond dissociation enthalpies (computed, isolated molecules, 298.15 K, some bonds left out, from a machine-learned potential, ±2 kJ/mol):

CC(=O)NCOc1cc(Cl)ccc1SCc1nnno1:

bond,radicals formed,bond dissociation enthalpy (kJ/mol)
C-C,[CH3] + O=[C]NCOc1cc(Cl)ccc1SCc1nnno1,377.2
C-N,C[C]=O + [NH]COc1cc(Cl)ccc1SCc1nnno1,409.2
C-N,CC([NH])=O + [CH2]Oc1cc(Cl)ccc1SCc1nnno1,413.3
C-O,[CH2]NC(C)=O + [O]c1cc(Cl)ccc1SCc1nnno1,267.8
C-O,CC(=O)NC[O] + Clc1c[c]c(SCc2nnno2)cc1,440.4
C-Cl,CC(=O)NCOc1c[c]ccc1SCc1nnno1 + [Cl],403.6
C-S,CC(=O)NCOc1[c]ccc(Cl)c1 + [S]Cc1nnno1,385.6
C-H,[CH2]C(=O)NCOc1cc(Cl)ccc1SCc1nnno1 + [H],410.9
N-H,CC(=O)[N]COc1cc(Cl)ccc1SCc1nnno1 + [H],459.2
C-H,CC(=O)N[CH]Oc1cc(Cl)ccc1SCc1nnno1 + [H],398.6
C-H,CC(=O)NCOc1[c]c(Cl)ccc1SCc1nnno1 + [H],477.3
C-H,CC(=O)NCOc1cc(Cl)[c]cc1SCc1nnno1 + [H],482.9
C-H,CC(=O)NCOc1cc(Cl)c[c]c1SCc1nnno1 + [H],473.8
C-H,CC(=O)NCOc1cc(Cl)ccc1S[CH]c1nnno1 + [H],354.0

C#CCCN(C=O)CC(F)F:

bond,radicals formed,bond dissociation enthalpy (kJ/mol)
C-C,[C]#C + [CH2]CN(C=O)CC(F)F,524.7
C-C,C#C[CH2] + [CH2]N(C=O)CC(F)F,305.3
C-N,C#CC[CH2] + O=C[N]CC(F)F,407.0
C-N,C#CCC[N]CC(F)F + [CH]=O,396.7
C-N,C#CCC[N]C=O + [CH2]C(F)F,398.4
C-C,C#CCCN([CH2])C=O + F[CH]F,368.8
C-F,C#CCCN(C=O)C[CH]F + [F],508.8
C-H,[C]#CCCN(C=O)CC(F)F + [H],559.2
C-H,C#C[CH]CN(C=O)CC(F)F + [H],374.3
C-H,C#CC[CH]N(C=O)CC(F)F + [H],406.4
C-H,C#CCCN([C]=O)CC(F)F + [H],399.7
C-H,C#CCCN([CH]C(F)F)C=O + [H],402.6
C-H,C#CCCN(C=O)C[C](F)F + [H],429.4

CS(=O)(=O)c1cocc1N:

bond,radicals formed,bond dissociation enthalpy (kJ/mol)
C-S,[CH3] + Nc1cocc1[S](=O)=O,309.2
C-S,C[S](=O)=O + Nc1[c]coc1,388.5
C-N,CS(=O)(=O)c1[c]coc1 + [NH2],470.7
C-H,[CH2]S(=O)(=O)c1cocc1N + [H],437.2
C-H,CS(=O)(=O)c1[c]occ1N + [H],507.7
C-H,CS(=O)(=O)c1co[c]c1N + [H],507.9
N-H,CS(=O)(=O)c1cocc1[NH] + [H],381.9

CSc1c[nH]c(F)n1:

bond,radicals formed,bond dissociation enthalpy (kJ/mol)
C-S,[CH3] + Fc1nc([S])c[nH]1,272.2
C-S,C[S] + Fc1n[c]c[nH]1,385.2
C-F,CSc1c[nH][c]n1 + [F],539.1
C-H,[CH2]Sc1c[nH]c(F)n1 + [H],398.3
C-H,CSc1[c][nH]c(F)n1 + [H],490.5
N-H,CSC1=C[N]C(F)=N1 + [H],336.1

Cc1ccc(-c2ncccc2CC(=O)O)cc1:

bond,radicals formed,bond dissociation enthalpy (kJ/mol)
C-C,[CH3] + O=C(O)Cc1cccnc1-c1cc[c]cc1,432.7
C-C,Cc1cc[c]cc1 + O=C(O)Cc1[c]nccc1,471.9
C-C,Cc1ccc(-c2[c]cccn2)cc1 + [CH2]C(=O)O,399.4
C-C,[CH2]c1cccnc1-c1ccc(C)cc1 + O=[C]O,335.0
C-O,Cc1ccc(-c2ncccc2C[C]=O)cc1 + [OH],456.4
C-H,[CH2]c1ccc(-c2ncccc2CC(=O)O)cc1 + [H],372.8
C-H,Cc1[c]cc(-c2ncccc2CC(=O)O)cc1 + [H],470.4
C-H,Cc1c[c]c(-c2ncccc2CC(=O)O)cc1 + [H],464.1
C-H,Cc1ccc(-c2n[c]ccc2CC(=O)O)cc1 + [H],447.8
C-H,Cc1ccc(-c2nc[c]cc2CC(=O)O)cc1 + [H],474.6
C-H,Cc1ccc(-c2ncc[c]c2CC(=O)O)cc1 + [H],468.1
C-H,Cc1ccc(-c2ncccc2[CH]C(=O)O)cc1 + [H],354.3
O-H,Cc1ccc(-c2ncccc2CC([O])=O)cc1 + [H],456.8

CCCC=NCO:

bond,radicals formed,bond dissociation enthalpy (kJ/mol)
C-C,[CH3] + [CH2]CC=NCO,375.3
C-C,[CH2]C + [CH2]C=NCO,326.3
C-C,[CH2]CC + [CH]=NCO,380.0
C-N,CCCC=[N] + [CH2]O,312.2
C-O,[CH2]N=CCCC + [OH],358.1
C-H,[CH2]CCC=NCO + [H],426.6
C-H,C[CH]CC=NCO + [H],414.1
C-H,CC[CH]C=NCO + [H],366.9
C-H,CCC[C]=NCO + [H],406.6
C-H,CCCC=N[CH]O + [H],330.8
O-H,CCCC=NC[O] + [H],436.8

CCCC(=O)Nc1cccc(C(C)C)c1:

bond,radicals formed,bond dissociation enthalpy (kJ/mol)
C-C,[CH3] + [CH2]CC(=O)Nc1cccc(C(C)C)c1,375.2
C-C,[CH2]C + [CH2]C(=O)Nc1cccc(C(C)C)c1,357.0
C-C,[CH2]CC + CC(C)c1cccc(N[C]=O)c1,364.7
C-N,CCC[C]=O + CC(C)c1cccc([NH])c1,348.1
C-N,CCCC([NH])=O + CC(C)c1c[c]ccc1,460.1
C-C,CCCC(=O)Nc1c[c]ccc1 + C[CH]C,421.4
C-C,C[CH]c1cccc(NC(=O)CCC)c1 + [CH3],321.1
C-H,[CH2]CCC(=O)Nc1cccc(C(C)C)c1 + [H],425.3
C-H,C[CH]CC(=O)Nc1cccc(C(C)C)c1 + [H],411.4
C-H,CC[CH]C(=O)Nc1cccc(C(C)C)c1 + [H],390.6
N-H,CCCC(=O)[N]c1cccc(C(C)C)c1 + [H],400.9
C-H,CCCC(=O)Nc1[c]ccc(C(C)C)c1 + [H],473.6
C-H,CCCC(=O)Nc1c[c]cc(C(C)C)c1 + [H],470.2
C-H,CCCC(=O)Nc1cc[c]c(C(C)C)c1 + [H],471.6
C-H,CCCC(=O)Nc1cccc([C](C)C)c1 + [H],362.7
C-H,[CH2]C(C)c1cccc(NC(=O)CCC)c1 + [H],424.6
C-H,CCCC(=O)Nc1[c]c(C(C)C)ccc1 + [H],472.0

CC(=O)Nc1csc(N(C)C)n1:

bond,radicals formed,bond dissociation enthalpy (kJ/mol)
C-C,[CH3] + CN(C)c1nc(N[C]=O)cs1,371.6
C-N,C[C]=O + CN(C)c1nc([NH])cs1,335.8
C-N,CC([NH])=O + CN(C)c1n[c]cs1,480.6
C-N,CC(=O)Nc1cs[c]n1 + C[N]C,420.6
C-N,C[N]c1nc(NC(C)=O)cs1 + [CH3],284.8
C-H,[CH2]C(=O)Nc1csc(N(C)C)n1 + [H],408.4
N-H,CC(=O)[N]c1csc(N(C)C)n1 + [H],393.8
C-H,CC(=O)Nc1[c]sc(N(C)C)n1 + [H],481.5
C-H,[CH2]N(C)c1nc(NC(C)=O)cs1 + [H],382.7